Computed bond strengths (gas phase, 298.15 K, some bonds left out, machine-learned potential, ±2 kJ/mol)

O=C[SiH2]OCc1ccc([N+](=O)[O-])cc1

bond	radicals formed	bond dissociation enthalpy (kJ/mol)
C-Si	formyl radical ([CH]=O) + O=[N+]([O-])c1ccc(CO[SiH2])cc1	305.6
O-Si	O=C[SiH2] + [O]Cc1ccc([N+](=O)[O-])cc1	467.8
C-O	[O][SiH2]C=O + [CH2]c1ccc([N+](=O)[O-])cc1	324.9
C-C	[CH2]O[SiH2]C=O + O=[N+]([O-])c1cc[c]cc1	426.0
C-H	O=[C][SiH2]OCc1ccc([N+](=O)[O-])cc1 + hydrogen atom ([H])	331.2
Si-H	O=C[SiH]OCc1ccc([N+](=O)[O-])cc1 + hydrogen atom ([H])	373.3
C-H	O=C[SiH2]O[CH]c1ccc([N+](=O)[O-])cc1 + hydrogen atom ([H])	348.0
C-H	O=C[SiH2]OCc1[c]cc([N+](=O)[O-])cc1 + hydrogen atom ([H])	476.1
C-H	O=C[SiH2]OCc1c[c]c([N+](=O)[O-])cc1 + hydrogen atom ([H])	483.3

CC(C)C(C)CCN(C)C

bond	radicals formed	bond dissociation enthalpy (kJ/mol)
C-C	methyl radical ([CH3]) + C[CH]C(C)CCN(C)C	364.4
C-C	isopropyl radical (C[CH]C) + C[CH]CCN(C)C	354.3
C-C	CC(C)[CH]CCN(C)C + methyl radical ([CH3])	366.2
C-C	C[CH]C(C)C + [CH2]CN(C)C	361.2
C-C	[CH2]C(C)C(C)C + [CH2]N(C)C	336.8
C-N	[CH2]CC(C)C(C)C + C[N]C	332.7
C-N	C[N]CCC(C)C(C)C + methyl radical ([CH3])	327.8
C-H	[CH2]C(C)C(C)CCN(C)C + hydrogen atom ([H])	422.8
C-H	C[C](C)C(C)CCN(C)C + hydrogen atom ([H])	401.1
C-H	C[C](CCN(C)C)C(C)C + hydrogen atom ([H])	405.8
C-H	[CH2]C(CCN(C)C)C(C)C + hydrogen atom ([H])	422.7
C-H	CC(C)C(C)[CH]CN(C)C + hydrogen atom ([H])	409.6
C-H	CC(C)C(C)C[CH]N(C)C + hydrogen atom ([H])	384.8
C-H	[CH2]N(C)CCC(C)C(C)C + hydrogen atom ([H])	387.5

CCc1cc(C#N)on1

bond	radicals formed	bond dissociation enthalpy (kJ/mol)
C-C	methyl radical ([CH3]) + [CH2]c1cc(C#N)on1	341.7
C-C	ethyl radical ([CH2]C) + N#Cc1c[c]no1	461.9
C-C	CCc1c[c]on1 + [C]#N	561.4
C-H	[CH2]Cc1cc(C#N)on1 + hydrogen atom ([H])	426.7
C-H	C[CH]c1cc(C#N)on1 + hydrogen atom ([H])	376.7
C-H	CCc1[c]c(C#N)on1 + hydrogen atom ([H])	510.5

CCOc1cccc(N(C#N)S(=O)(=O)c2ncncc2OCC)c1

bond	radicals formed	bond dissociation enthalpy (kJ/mol)
C-C	methyl radical ([CH3]) + [CH2]Oc1cccc(N(C#N)S(=O)(=O)c2ncncc2OCC)c1	372.0
C-O	ethyl radical ([CH2]C) + CCOc1cncnc1S(=O)(=O)N(C#N)c1cccc([O])c1	290.7
C-O	CC[O] + CCOc1cncnc1S(=O)(=O)N(C#N)c1c[c]ccc1	431.4
C-N	CCOc1c[c]ccc1 + CCOc1cncnc1S(=O)(=O)[N]C#N	405.2
C-N	CCOc1cccc([N]S(=O)(=O)c2ncncc2OCC)c1 + [C]#N	401.9
N-S	CCOc1cccc([N]C#N)c1 + CCOc1cncnc1[S](=O)=O	200.5
C-S	CCOc1cccc(N(C#N)[S](=O)=O)c1 + CCOc1[c]ncnc1	308.5
C-O	CCOc1cccc(N(C#N)S(=O)(=O)c2[c]cncn2)c1 + CC[O]	435.6
C-O	CCOc1cccc(N(C#N)S(=O)(=O)c2ncncc2[O])c1 + ethyl radical ([CH2]C)	310.4
C-C	[CH2]Oc1cncnc1S(=O)(=O)N(C#N)c1cccc(OCC)c1 + methyl radical ([CH3])	380.7
C-H	C[CH]Oc1cccc(N(C#N)S(=O)(=O)c2ncncc2OCC)c1 + hydrogen atom ([H])	403.8
C-H	CCOc1[c]ccc(N(C#N)S(=O)(=O)c2ncncc2OCC)c1 + hydrogen atom ([H])	474.3
C-H	CCOc1c[c]cc(N(C#N)S(=O)(=O)c2ncncc2OCC)c1 + hydrogen atom ([H])	473.1
C-H	CCOc1cc[c]c(N(C#N)S(=O)(=O)c2ncncc2OCC)c1 + hydrogen atom ([H])	484.3
C-H	CCOc1cccc(N(C#N)S(=O)(=O)c2n[c]ncc2OCC)c1 + hydrogen atom ([H])	465.1
C-H	CCOc1cccc(N(C#N)S(=O)(=O)c2ncn[c]c2OCC)c1 + hydrogen atom ([H])	441.6
C-H	C[CH]Oc1cncnc1S(=O)(=O)N(C#N)c1cccc(OCC)c1 + hydrogen atom ([H])	407.1
C-H	[CH2]COc1cncnc1S(=O)(=O)N(C#N)c1cccc(OCC)c1 + hydrogen atom ([H])	428.5
C-H	CCOc1[c]c(N(C#N)S(=O)(=O)c2ncncc2OCC)ccc1 + hydrogen atom ([H])	476.7

N#Cc1ccc(C=O)[nH]1

bond	radicals formed	bond dissociation enthalpy (kJ/mol)
C-C	[C]#N + O=Cc1cc[c][nH]1	579.5
C-C	N#Cc1cc[c][nH]1 + formyl radical ([CH]=O)	454.5
C-H	N#Cc1[c]cc(C=O)[nH]1 + hydrogen atom ([H])	505.5
C-H	N#Cc1c[c]c(C=O)[nH]1 + hydrogen atom ([H])	504.0
C-H	N#Cc1ccc([C]=O)[nH]1 + hydrogen atom ([H])	387.9
N-H	N#CC1=CC=C(C=O)[N]1 + hydrogen atom ([H])	415.6

C=C(C)C=CC=Cc1ccc(C(F)(F)F)cc1

bond	radicals formed	bond dissociation enthalpy (kJ/mol)
C-C	C=[C]C=CC=Cc1ccc(C(F)(F)F)cc1 + methyl radical ([CH3])	354.7
C-C	C=[C]C + [CH]=CC=Cc1ccc(C(F)(F)F)cc1	483.8
C-C	[CH]=CC(=C)C + [CH]=Cc1ccc(C(F)(F)F)cc1	496.3
C-C	[CH]=CC=CC(=C)C + FC(F)(F)c1cc[c]cc1	497.1
C-C	C=C(C)C=CC=Cc1cc[c]cc1 + F[C](F)F	464.2
C-F	C=C(C)C=CC=Cc1ccc([C](F)F)cc1 + fluorine atom ([F])	487.6
C-H	[CH]=C(C)C=CC=Cc1ccc(C(F)(F)F)cc1 + hydrogen atom ([H])	471.8
C-H	[CH2]C(=C)C=CC=Cc1ccc(C(F)(F)F)cc1 + hydrogen atom ([H])	380.5
C-H	C=C(C)[C]=CC=Cc1ccc(C(F)(F)F)cc1 + hydrogen atom ([H])	440.3
C-H	C=C(C)C=[C]C=Cc1ccc(C(F)(F)F)cc1 + hydrogen atom ([H])	411.7
C-H	C=C(C)C=C[C]=Cc1ccc(C(F)(F)F)cc1 + hydrogen atom ([H])	409.7
C-H	C=C(C)C=CC=[C]c1ccc(C(F)(F)F)cc1 + hydrogen atom ([H])	441.5
C-H	C=C(C)C=CC=Cc1[c]cc(C(F)(F)F)cc1 + hydrogen atom ([H])	470.8
C-H	C=C(C)C=CC=Cc1c[c]c(C(F)(F)F)cc1 + hydrogen atom ([H])	476.6